## Calculated bond dissociation enthalpies (gas phase, 298.15 K, ±0.5 kcal/mol)

### FC(F)C1NCCCN1

| bond | radicals formed | bond dissociation enthalpy (kcal/mol) |
| --- | --- | --- |
| C-F | [F] (fluorine atom) + F[CH]C1NCCCN1 | 123.1 |
| C-H | F[C](F)C1NCCCN1 + [H] (hydrogen atom) | 103.2 |
| C-H | FC(F)C1NC[CH]CN1 + [H] (hydrogen atom) | 102.1 |
| N-H | FC(F)C1[N]CCCN1 + [H] (hydrogen atom) | 96.7 |
| C-H | FC(F)C1N[CH]CCN1 + [H] (hydrogen atom) | 92.0 |
| C-H | FC(F)[C]1NCCCN1 + [H] (hydrogen atom) | 88.2 |
| C-C | F[CH]F + [CH]1NCCCN1 | 87.0 |

### FC(F)C1NCCCS1

| bond | radicals formed | bond dissociation enthalpy (kcal/mol) |
| --- | --- | --- |
| C-F | [F] (fluorine atom) + F[CH]C1NCCCS1 | 120.6 |
| C-H | F[C](F)C1NCCCS1 + [H] (hydrogen atom) | 101.8 |
| C-H | FC(F)C1NC[CH]CS1 + [H] (hydrogen atom) | 99.2 |
| N-H | FC(F)C1[N]CCCS1 + [H] (hydrogen atom) | 95.4 |
| C-H | FC(F)C1N[CH]CCS1 + [H] (hydrogen atom) | 93.8 |
| C-H | FC(F)C1NCC[CH]S1 + [H] (hydrogen atom) | 93.4 |
| C-H | FC(F)[C]1NCCCS1 + [H] (hydrogen atom) | 87.9 |
| C-C | F[CH]F + [CH]1NCCCS1 | 84.2 |

### FC(F)C1SCNc2n[nH]nc21

| bond | radicals formed | bond dissociation enthalpy (kcal/mol) |
| --- | --- | --- |
| C-F | [F] (fluorine atom) + F[CH]C1SCNc2n[nH]nc21 | 120.2 |
| C-H | F[C](F)C1SCNc2n[nH]nc21 + [H] (hydrogen atom) | 101.2 |
| N-H | FC(F)C1SCNC2=N[N]N=C21 + [H] (hydrogen atom) | 92.9 |
| N-H | FC(F)C1SC[N]c2n[nH]nc21 + [H] (hydrogen atom) | 88.5 |
| C-H | FC(F)C1S[CH]Nc2n[nH]nc21 + [H] (hydrogen atom) | 88.5 |
| C-H | FC(F)[C]1SCNc2n[nH]nc21 + [H] (hydrogen atom) | 84.5 |
| C-C | F[CH]F + [CH]1SCNc2n[nH]nc21 | 77.8 |

### FC(F)CCC#Cc1nnc(Br)[nH]1

| bond | radicals formed | bond dissociation enthalpy (kcal/mol) |
| --- | --- | --- |
| C-C | [C]#CCCC(F)F + Brc1nn[c][nH]1 | 144.7 |
| C-C | [CH2]CC(F)F + [C]#Cc1nnc(Br)[nH]1 | 124.4 |
| C-F | [F] (fluorine atom) + F[CH]CCC#Cc1nnc(Br)[nH]1 | 121.2 |
| C-H | FC(F)[CH]CC#Cc1nnc(Br)[nH]1 + [H] (hydrogen atom) | 102.6 |
| C-H | F[C](F)CCC#Cc1nnc(Br)[nH]1 + [H] (hydrogen atom) | 101.8 |
| C-C | F[CH]F + [CH2]CC#Cc1nnc(Br)[nH]1 | 96.5 |
| N-H | FC(F)CCC#CC1=NN=C(Br)[N]1 + [H] (hydrogen atom) | 94.9 |
| C-H | FC(F)C[CH]C#Cc1nnc(Br)[nH]1 + [H] (hydrogen atom) | 87.3 |
| C-Br | FC(F)CCC#Cc1nn[c][nH]1 + [Br] (bromine atom) | 84.2 |
| C-C | [CH2]C(F)F + [CH2]C#Cc1nnc(Br)[nH]1 | 78.8 |